**Computed effects of one substituent (isolated molecules, 298.15 K, ±2 kJ/mol)**

**Bond dissociation enthalpy**

| substituent | molecule | product | bond dissociation enthalpy (kJ/mol) |
| --- | --- | --- | --- |
| dimethylphosphino | C=C(C)C(N)(O)CP(C)C | C=C(C)[C](O)CP(C)C + [NH2] | 309.0 |
| H | C=C(C)C(C)(N)O | C=C(C)[C](C)O + [NH2] | 310.0 |
| benzyl | C=C(C)C(N)(O)CCc1ccccc1 | C=C(C)[C](O)CCc1ccccc1 + [NH2] | 311.0 |
| acetyl | C=C(C)C(N)(O)CC(C)=O | C=C(C)[C](O)CC(C)=O + [NH2] | 313.7 |
| phenyl | C=C(C)C(N)(O)Cc1ccccc1 | C=C(C)[C](O)Cc1ccccc1 + [NH2] | 314.6 |
| methoxy | C=C(C)C(N)(O)COC | C=C(C)[C](O)COC + [NH2] | 315.6 |
| 4-cyanophenyl | C=C(C)C(N)(O)Cc1ccc(C#N)cc1 | C=C(C)[C](O)Cc1ccc(C#N)cc1 + [NH2] | 315.8 |
| cyano | C=C(C)C(N)(O)CC#N | C=C(C)[C](O)CC#N + [NH2] | 321.9 |

**Condensation of the acid with methylamine with CN**

| substituent | molecule | product | reaction enthalpy (kJ/mol) |
| --- | --- | --- | --- |
| methylsulfonyl | CC(=O)CNC(C(=O)O)S(C)(=O)=O | CNC(=O)C(NCC(C)=O)S(C)(=O)=O + O | -44.8 |
| phenoxy | CC(=O)CNC(Oc1ccccc1)C(=O)O | CNC(=O)C(NCC(C)=O)Oc1ccccc1 + O | -44.2 |
| acetoxy | CC(=O)CNC(OC(C)=O)C(=O)O | CNC(=O)C(NCC(C)=O)OC(C)=O + O | -39.7 |
| 2-hydroxyethyl | CC(=O)CNC(CCO)C(=O)O | CNC(=O)C(CCO)NCC(C)=O + O | -37.2 |
| H | CC(=O)CNCC(=O)O | CNC(=O)CNCC(C)=O + O | -35.7 |
| vinyl | C=CC(NCC(C)=O)C(=O)O | C=CC(NCC(C)=O)C(=O)NC + O | -35.3 |
| tert-butyl | CC(=O)CNC(C(=O)O)C(C)(C)C | CNC(=O)C(NCC(C)=O)C(C)(C)C + O | -34.7 |

**Deprotonation enthalpy**

| substituent | molecule | product | deprotonation enthalpy (kJ/mol) |
| --- | --- | --- | --- |
| nitro | O=[N+]([O-])C1CCCO1 | O=[N+]([O-])[C-]1CCCO1 | 1522.4 |
| formyl | O=CC1CCCO1 | O=C[C-]1CCCO1 | 1535.0 |
| acetyl | CC(=O)C1CCCO1 | CC(=O)[C-]1CCCO1 | 1546.2 |
| carboxy | O=C(O)C1CCCO1 | O=C(O)[C-]1CCCO1 | 1559.4 |
| methylsulfonyl | CS(=O)(=O)C1CCCO1 | CS(=O)(=O)[C-]1CCCO1 | 1565.7 |
| cyano | N#CC1CCCO1 | N#C[C-]1CCCO1 | 1571.8 |
| methoxycarbonyl | COC(=O)C1CCCO1 | COC(=O)[C-]1CCCO1 | 1572.6 |
| carbamoyl | NC(=O)C1CCCO1 | NC(=O)[C-]1CCCO1 | 1589.9 |